Tautomeric equilibria (calculated, isolated molecules, 298.15 K, ±0.3 to 0.8 kcal/mol)

tautomer A: tautomer B | ΔH (A to B) (kcal/mol) | ΔG (A to B) (kcal/mol) | B at equilibrium (%)
- O=C(O)N1CC(=CO)C=C1O: O=CC1CC(=O)N(C(=O)O)C1 | -22.6 | -22.0 | >99
- O=CC1C=C(O)N(C(=O)O)C1: O=CC1CC(=O)N(C(=O)O)C1 | -20.1 | -19.4 | >99
- O=C(O)N1CC(=CO)CC1=O: O=CC1CC(=O)N(C(=O)O)C1 | -6.6 | -6.3 | >99
- CC(S)=Cc1nnn[nH]1: CC(S)=Cc1nn[nH]n1 | -0.2 | -0.1 | 55
- C=C(S)Cc1nnn[nH]1: CC(S)=Cc1nn[nH]n1 | -7.0 | -6.3 | >99
- C=C(S)Cc1nn[nH]n1: CC(S)=Cc1nn[nH]n1 | -6.0 | -5.9 | >99
- C=C(S)C=C1NN=NN1: CC(S)=Cc1nn[nH]n1 | -26.9 | -25.9 | >99
- CC(N=O)c1cnncn1: CC(=NO)c1cnncn1 | -20.8 | -20.5 | >99
- CC(N=O)=C1C=NN=CN1: CC(=NO)c1cnncn1 | -20.1 | -20.4 | >99
- CC(N=O)=C1C=NNC=N1: CC(=NO)c1cnncn1 | -15.9 | -16.0 | >99
- CC(C)N1CCC(Cl)C=C1O: CC(C)N1CCC(Cl)CC1=O | -20.9 | -20.8 | >99
- NCC(O)=COS(=O)(=O)O: NCC(=O)COS(=O)(=O)O | -9.6 | -9.8 | >99
- N=CC(O)COS(=O)(=O)O: NCC(=O)COS(=O)(=O)O | -5.9 | -6.0 | >99
- NC=C(O)COS(=O)(=O)O: NCC(=O)COS(=O)(=O)O | -6.0 | -6.2 | >99
- CC=C(O)ON=CC(=O)OC: CCC(=O)ON=CC(=O)OC | -20.7 | -20.7 | >99
- COC(O)=COC(=O)OCc1ccc(C#N)cc1: COC(=O)COC(=O)OCc1ccc(C#N)cc1 | -28.6 | -27.9 | >99
- NC(O)=C(Cl)CO: NC(=O)C(Cl)CO | -22.8 | -22.3 | >99
- N=C(O)C(Cl)CO: NC(=O)C(Cl)CO | -13.3 | -13.6 | >99